Deprotonation enthalpies of NCc1ccnc(N)c1, computed (gas phase, 298.15 K, from a machine-learned potential, ±2 kJ/mol):

| ion formed | atom | deprotonation enthalpy (kJ/mol) |
| --- | --- | --- |
| [NH-]c1cc(CN)ccn1 | N | 1507.2 |
| [NH-]Cc1ccnc(N)c1 | N | 1618.2 |